## Bond strengths of CC#CC=COP(=O)(O)O (computed, isolated molecules, 298.15 K, ±0.02 eV)

bond: radicals formed | bond dissociation enthalpy (eV)
- C-C: [C]#CC + [CH]=COP(=O)(O)O | 6.114
- O-P: CC#CC=CO[P](=O)O + [OH] | 5.351
- C-C: [CH3] + [C]#CC=COP(=O)(O)O | 5.307
- O-H: CC#CC=COP([O])(=O)O + [H] | 5.010
- C-H: CC#CC=[C]OP(=O)(O)O + [H] | 4.836
- C-O: [CH]=CC#CC + [O]P(=O)(O)O | 4.621
- C-H: CC#C[C]=COP(=O)(O)O + [H] | 4.472
- C-H: [CH2]C#CC=COP(=O)(O)O + [H] | 3.816
- O-P: CC#CC=C[O] + O=[P](O)O | 3.503